**Reaction energies, computed (gas phase, 298.15 K, machine-learned potential, ±3 kJ/mol)**

| reaction | type | ΔH (kJ/mol) |
| --- | --- | --- |
| CC(C)Cl + butane, CCCC = CCCCC(C)Cl + methane, C | reverse of the exchange of groups with methane | -12.0 |
| ethane, CC + CCCCCF = CCCCC(C)F + methane, C | reverse of the exchange of groups with methane | -31.5 |
| ethane, CC + CCCCCN(C)C = CCCCC(C)N(C)C + methane, C | reverse of the exchange of groups with methane | -14.0 |
| ethane, CC + CCCC(C)N=[N+]=[N-] = CCCCC(C)N=[N+]=[N-] + methane, C | reverse of the exchange of groups with methane | -11.3 |
| CCCCC(C)OCCl + hydrogen chloride, Cl = CCCCC(C)OC + chlorine, ClCl | reverse of the chlorination of a saturated carbon | 136.0 |
| acetic acid, CC(=O)O + CCCCC(C)O = CCCCC(C)OC(C)=O + water, O | reverse of the hydrolysis of the C(=O)-O bond | -18.9 |
| ethane, CC + CCCC(C)ON=O = CCCCC(C)ON=O + methane, C | reverse of the exchange of groups with methane | -11.3 |
| CCCC(Cl)C(C)P(C)(C)=O + hydrogen chloride, Cl = CCCCC(C)P(C)(C)=O + chlorine, ClCl | reverse of the chlorination of a saturated carbon | 128.7 |